Bond strengths of O=S(=O)(O)CC1CCC1 (computed, isolated molecules, 298.15 K, ±2 kJ/mol)

bond,radicals formed,bond dissociation enthalpy (kJ/mol)
O-H,[O]S(=O)(=O)CC1CCC1 + hydrogen atom ([H]),451.5
C-H,O=S(=O)(O)CC1[CH]CC1 + hydrogen atom ([H]),421.7
C-H,O=S(=O)(O)CC1C[CH]C1 + hydrogen atom ([H]),420.8
C-H,O=S(=O)(O)[CH]C1CCC1 + hydrogen atom ([H]),417.7
C-H,O=S(=O)(O)C[C]1CCC1 + hydrogen atom ([H]),407.7
C-C,[CH2]S(=O)(=O)O + [CH]1CCC1,395.2
O-S,O=[S](=O)CC1CCC1 + hydroxyl radical ([OH]),375.5
C-S,O=[S](=O)O + [CH2]C1CCC1,329.3